**Effects of one substituent (computed, isolated molecules, 298.15 K, from a machine-learned potential, ±0.5 kcal/mol)**

Bond dissociation enthalpy

| substituent | molecule | product | bond dissociation enthalpy (kcal/mol) |
| --- | --- | --- | --- |
| acetyl | CC(=O)C(Br)NC(=O)c1ccccc1 | CC(=O)C(Br)NC(=O)c1c[c]ccc1 + [H] | 112.9 |
| aminomethyl | NCC(Br)NC(=O)c1ccccc1 | NCC(Br)NC(=O)c1c[c]ccc1 + [H] | 112.9 |
| phenyl | O=C(NC(Br)c1ccccc1)c1ccccc1 | O=C(NC(Br)c1ccccc1)c1c[c]ccc1 + [H] | 112.9 |
| benzyl | O=C(NC(Br)Cc1ccccc1)c1ccccc1 | O=C(NC(Br)Cc1ccccc1)c1c[c]ccc1 + [H] | 112.9 |
| ethyl | CCC(Br)NC(=O)c1ccccc1 | CCC(Br)NC(=O)c1c[c]ccc1 + [H] | 112.9 |
| methyl | CC(Br)NC(=O)c1ccccc1 | CC(Br)NC(=O)c1c[c]ccc1 + [H] | 113.0 |
| H | O=C(NCBr)c1ccccc1 | O=C(NCBr)c1c[c]ccc1 + [H] | 113.0 |
| methoxy | COC(Br)NC(=O)c1ccccc1 | COC(Br)NC(=O)c1c[c]ccc1 + [H] | 113.0 |
| bromo | O=C(NC(Br)Br)c1ccccc1 | O=C(NC(Br)Br)c1c[c]ccc1 + [H] | 113.1 |
| fluoro | O=C(NC(F)Br)c1ccccc1 | O=C(NC(F)Br)c1c[c]ccc1 + [H] | 113.1 |
| formyl | O=CC(Br)NC(=O)c1ccccc1 | O=CC(Br)NC(=O)c1c[c]ccc1 + [H] | 113.2 |
| cyano | N#CC(Br)NC(=O)c1ccccc1 | N#CC(Br)NC(=O)c1c[c]ccc1 + [H] | 113.3 |

Deprotonation enthalpy

| substituent | molecule | product | deprotonation enthalpy (kcal/mol) |
| --- | --- | --- | --- |
| acetamido | CCC(C)OC(=O)CNC(C)=O | CCC(C)OC(=O)[CH-]NC(C)=O | 359.5 |
| chloro | CCC(C)OC(=O)CCl | CCC(C)OC(=O)[CH-]Cl | 360.8 |
| allyl | C=CCCC(=O)OC(C)CC | C=CC[CH-]C(=O)OC(C)CC | 367.7 |
| cyclobutyl | CCC(C)OC(=O)CC1CCC1 | CCC(C)OC(=O)[CH-]C1CCC1 | 367.8 |
| isopropyl | CCC(C)OC(=O)CC(C)C | CCC(C)OC(=O)[CH-]C(C)C | 370.0 |
| H | CCC(C)OC(C)=O | [CH2-]C(=O)OC(C)CC | 372.0 |

Proton affinity

| substituent | molecule | product | proton affinity (kcal/mol) |
| --- | --- | --- | --- |
| nitro | CP(C)(=O)CC(=O)NC[N+](=O)[O-] | CP(C)(=O)CC(=[OH+])NC[N+](=O)[O-] | 207.0 |
| mercapto | CP(C)(=O)CC(=O)NCS | CP(C)(=O)CC(=[OH+])NCS | 219.8 |
| hydroxymethyl | CP(C)(=O)CC(=O)NCCO | CP(C)(=O)CC(=[OH+])NCCO | 223.9 |
| H | CNC(=O)CP(C)(C)=O | CNC(=[OH+])CP(C)(C)=O | 224.5 |
| vinyl | C=CCNC(=O)CP(C)(C)=O | C=CCNC(=[OH+])CP(C)(C)=O | 224.8 |
| methyl | CCNC(=O)CP(C)(C)=O | CCNC(=[OH+])CP(C)(C)=O | 225.3 |